Conformers, computed (isolated molecules, atoms numbered as in the SMILES, hydrogens last, ±0.4 kJ/mol)

**CNCOC(=O)O/N=C(/OC(F)(F)F)c1nnns1**

conformer: shape | relative energy (kJ/mol)
- 1: C1-N2-C3-O4 60°; N2-C3-O4-C5 71°; C3-O4-C5-O6 2°; O4-C5-O7-N8 4°; C5-O7-N8-C9 -174° | 0.0
- 2: C1-N2-C3-O4 63°; N2-C3-O4-C5 -176°; C3-O4-C5-O6 1°; O4-C5-O7-N8 -179°; C5-O7-N8-C9 -176° | 2.6
- 3: C1-N2-C3-O4 -62°; N2-C3-O4-C5 177°; C3-O4-C5-O6 1°; O4-C5-O7-N8 1°; C5-O7-N8-C9 179° | 4.8
- 4: C1-N2-C3-O4 66°; N2-C3-O4-C5 -101°; C3-O4-C5-O6 -4°; O4-C5-O7-N8 -4°; C5-O7-N8-C9 178° | 5.0
- 5: C1-N2-C3-O4 -63°; N2-C3-O4-C5 173°; C3-O4-C5-O6 0°; O4-C5-O7-N8 180°; C5-O7-N8-C9 -179° | 15.9

**CNCOC(=O)O/N=C(\OC(F)(F)F)c1nnns1**

- 1: C1-N2-C3-O4 63°; N2-C3-O4-C5 -177°; C3-O4-C5-O6 0°; O4-C5-O7-N8 -179°; C5-O7-N8-C9 -178° | 0.0
- 2: C1-N2-C3-O4 60°; N2-C3-O4-C5 71°; C3-O4-C5-O6 1°; O4-C5-O7-N8 1°; C5-O7-N8-C9 -179° | 1.4
- 3: C1-N2-C3-O4 59°; N2-C3-O4-C5 70°; C3-O4-C5-O6 3°; O4-C5-O7-N8 -176°; C5-O7-N8-C9 -72° | 1.8
- 4: C1-N2-C3-O4 -60°; N2-C3-O4-C5 -70°; C3-O4-C5-O6 0°; O4-C5-O7-N8 -179°; C5-O7-N8-C9 180° | 6.9
- 5: C1-N2-C3-O4 96°; N2-C3-O4-C5 76°; C3-O4-C5-O6 7°; O4-C5-O7-N8 -179°; C5-O7-N8-C9 179° | 9.8

**CNCOC(=O)c1ccc2sncc2c1**

- 1: C1-N2-C3-O4 58°; N2-C3-O4-C5 71°; C3-O4-C5-O6 1°; O4-C5-C7-C8 -180° | 0.0
- 2: C1-N2-C3-O4 58°; N2-C3-O4-C5 71°; C3-O4-C5-O6 0°; O4-C5-C7-C8 0° | 0.5
- 3: C1-N2-C3-O4 -63°; N2-C3-O4-C5 177°; C3-O4-C5-O6 0°; O4-C5-C7-C8 180° | 6.9
- 4: C1-N2-C3-O4 63°; N2-C3-O4-C5 -177°; C3-O4-C5-O6 1°; O4-C5-C7-C8 0° | 7.4

**CNCOC(=O)c1ccnc2ncncc12**

- 1: C1-N2-C3-O4 63°; N2-C3-O4-C5 -179°; C3-O4-C5-O6 2°; O4-C5-C7-C8 21° | 0.0
- 2: C1-N2-C3-O4 62°; N2-C3-O4-C5 177°; C3-O4-C5-O6 0°; O4-C5-C7-C8 -21° | 0.0
- 3: C1-N2-C3-O4 -63°; N2-C3-O4-C5 174°; C3-O4-C5-O6 -1°; O4-C5-C7-C8 -23° | 0.1
- 4: C1-N2-C3-O4 -62°; N2-C3-O4-C5 -177°; C3-O4-C5-O6 0°; O4-C5-C7-C8 -151° | 2.1
- 5: C1-N2-C3-O4 -61°; N2-C3-O4-C5 179°; C3-O4-C5-O6 1°; O4-C5-C7-C8 162° | 2.4

**CNCO[C@@]1(NS(=O)(=O)c2ccncn2)CCO[C@@H](NC)C1**

- 1: C1-N2-C3-O4 -172°; N2-C3-O4-C5 55°; C3-O4-C5-N6 23°; O4-C5-N6-S7 64°; C5-N6-S7-O8 -135°; O4 on C5 equatorial; N6 on C5 axial; N20 on C19 equatorial | 0.0
- 2: C1-N2-C3-O4 -63°; N2-C3-O4-C5 157°; C3-O4-C5-N6 -73°; O4-C5-N6-S7 -166°; C5-N6-S7-O8 -39°; O4 on C5 axial; N6 on C5 equatorial; N20 on C19 axial | 1.5
- 3: C1-N2-C3-O4 60°; N2-C3-O4-C5 160°; C3-O4-C5-N6 168°; O4-C5-N6-S7 -57°; C5-N6-S7-O8 -175°; O4 on C5 equatorial; N6 on C5 axial; N20 on C19 equatorial | 3.5
- 4: C1-N2-C3-O4 -78°; N2-C3-O4-C5 162°; C3-O4-C5-N6 -63°; O4-C5-N6-S7 -67°; C5-N6-S7-O8 21°; O4 on C5 equatorial; N6 on C5 axial; N20 on C19 equatorial | 3.6
- 5: C1-N2-C3-O4 -80°; N2-C3-O4-C5 153°; C3-O4-C5-N6 -71°; O4-C5-N6-S7 102°; C5-N6-S7-O8 -145°; O4 on C5 equatorial; N6 on C5 axial; N20 on C19 equatorial | 6.7

**CNCO[C@@]1(NS(=O)(=O)c2ccncn2)CCO[C@H](NC)C1**

- 1: C1-N2-C3-O4 63°; N2-C3-O4-C5 -154°; C3-O4-C5-N6 62°; O4-C5-N6-S7 81°; C5-N6-S7-O8 -36°; O4 on C5 axial; N6 on C5 equatorial; N20 on C19 equatorial | 0.0
- 2: C1-N2-C3-O4 175°; N2-C3-O4-C5 -74°; C3-O4-C5-N6 -135°; O4-C5-N6-S7 40°; C5-N6-S7-O8 34°; O4 on C5 equatorial; N6 on C5 axial; N20 on C19 axial; hydrogen bond N6-H···N20 2.00 Å | 9.2
- 3: C1-N2-C3-O4 -176°; N2-C3-O4-C5 -74°; C3-O4-C5-N6 81°; O4-C5-N6-S7 61°; C5-N6-S7-O8 13°; O4 on C5 equatorial; N6 on C5 axial; N20 on C19 axial; hydrogen bond N6-H···N20 1.93 Å | 14.9
- 4: C1-N2-C3-O4 -178°; N2-C3-O4-C5 -152°; C3-O4-C5-N6 60°; O4-C5-N6-S7 55°; C5-N6-S7-O8 -44°; O4 on C5 axial; N6 on C5 equatorial; N20 on C19 equatorial | 21.1
- 5: C1-N2-C3-O4 176°; N2-C3-O4-C5 157°; C3-O4-C5-N6 -90°; O4-C5-N6-S7 36°; C5-N6-S7-O8 -162°; O4 on C5 equatorial; N6 on C5 axial; N20 on C19 axial; hydrogen bond N6-H···N20 1.91 Å | 23.6